**Calculated enthalpies of isomers of C6H12FP (gas phase, 298.15 K, ±1.5 kJ/mol)**

| isomer | relative enthalpy (kJ/mol) |
| --- | --- |
| C/C(=C/P(C)C)CF | 0.0 |
| C=C[C@@H](F)CP(C)C | 3.5 |
| CP(C)/C=C/CCF | 6.9 |
| CP(C)[C@@H]1CC[C@H]1F | 12.8 |
| CP(C)[C@@H]1C[C@H]1CF | 26.4 |